Calculated isomers (isolated molecules, 298.15 K, ±0.9 kJ/mol)

C9H13N:

isomer: enthalpy above the lowest of these (kJ/mol)
- C#C/C=C/[C@@H]1C[C@@H]1N(C)C: 2.1
- C#C/C=C/[C@@H]1C[C@H]1N(C)C: 2.0
- C#C/C=C\[C@@H]1C[C@H]1N(C)C: 0.1
- C#C/C=C\[C@@H]1C[C@@H]1N(C)C: 0.0

C9H12N2OS:

- CNc1cccc(SC/C=N/O)c1: 0.1
- CNc1cccc(SC/C=N\O)c1: 0.0